Isomers of C14H20, computed (isolated molecules, 298.15 K, ±1 kJ/mol)

isomer: relative enthalpy (kJ/mol)
CCC/C=C\c1cccc(C(C)C)c1: 5.1
CCC/C=C/c1cccc(C(C)C)c1: 0.0